# Computed reaction enthalpies from bond strengths (gas phase, 298.15 K, bond dissociation enthalpies in kJ/mol, from a machine-learned potential, ±2 kJ/mol)

CSC1CCCC1C(F)(F)F + ClCl (chlorine) -> Cl (hydrogen chloride) + CSC1(Cl)CCCC1C(F)(F)F
Broken: H-C in CSC1CCCC1C(F)(F)F 382.7, Cl-Cl in ClCl (chlorine) 242.0
Formed: H-Cl in Cl (hydrogen chloride) 431.1, C-Cl in CSC1(Cl)CCCC1C(F)(F)F 305.3
ΔH = 624.7 - 736.4 = -111.7 kJ/mol

CSC1CCCC1C1CC1 + Cl (hydrogen chloride) -> ClC1CC1 (chlorocyclopropane) + CSC1CCCC1 (methylthiocyclopentane)
Broken: C-C in CSC1CCCC1C1CC1 400.3, Cl-H in Cl (hydrogen chloride) 431.1
Formed: C-Cl in ClC1CC1 (chlorocyclopropane) 383.8, C-H in CSC1CCCC1 (methylthiocyclopentane) 402.0
ΔH = 831.4 - 785.8 = 45.6 kJ/mol